# Computed conformers (gas phase, atoms numbered as in the SMILES, hydrogens last, ±0.1 kcal/mol)

## N#Cc1ccc(CN=C=O)cc1

conformer	shape	relative energy (kcal/mol)
1	C5-C6-C7-N8 -90°; C6-C7-N8-C9 -19°	0.00
2	C5-C6-C7-N8 88°; C6-C7-N8-C9 179°	1.07

## O[C@@H]1C=C(Cc2ccccc2)C1

conformer	shape	relative energy (kcal/mol)
1	H13-O1-C2-C3 44°; C3-C4-C5-C6 -123°; C4-C5-C6-C7 82°	0.00
2	H13-O1-C2-C3 43°; C3-C4-C5-C6 117°; C4-C5-C6-C7 -76°	0.05
3	H13-O1-C2-C3 -177°; C3-C4-C5-C6 118°; C4-C5-C6-C7 101°	0.98
4	H13-O1-C2-C3 -77°; C3-C4-C5-C6 120°; C4-C5-C6-C7 98°	1.22
5	H13-O1-C2-C3 43°; C3-C4-C5-C6 176°; C4-C5-C6-C7 -92°	1.87

## C=C[C@@H](N/C=C/CC(=O)O)c1ccncc1

conformer	shape	relative energy (kcal/mol)
1	C1-C2-C3-N4 119°; C2-C3-N4-C5 -163°; C3-N4-C5-C6 -16°; C5-C6-C7-C8 117°; C6-C7-C8-O9 4°	0.00
2	C1-C2-C3-N4 -118°; C2-C3-N4-C5 -155°; C3-N4-C5-C6 -16°; C5-C6-C7-C8 -125°; C6-C7-C8-O9 -7°	0.00
3	C1-C2-C3-N4 9°; C2-C3-N4-C5 -170°; C3-N4-C5-C6 22°; C5-C6-C7-C8 128°; C6-C7-C8-O9 17°	0.98
4	C1-C2-C3-N4 118°; C2-C3-N4-C5 -163°; C3-N4-C5-C6 -15°; C5-C6-C7-C8 -16°; C6-C7-C8-O9 -9°	1.09
5	C1-C2-C3-N4 121°; C2-C3-N4-C5 58°; C3-N4-C5-C6 21°; C5-C6-C7-C8 120°; C6-C7-C8-O9 3°	1.37

## C=C[C@@H](N/C=C\CC(=O)O)c1ccncc1

conformer	shape	relative energy (kcal/mol)
1	C1-C2-C3-N4 118°; C2-C3-N4-C5 -71°; C3-N4-C5-C6 160°; C5-C6-C7-C8 -71°; C6-C7-C8-O9 84°; hydrogen bond N4-H···O9 2.10 Å	0.00
2	C1-C2-C3-N4 -7°; C2-C3-N4-C5 -177°; C3-N4-C5-C6 167°; C5-C6-C7-C8 -72°; C6-C7-C8-O9 81°; hydrogen bond N4-H···O9 2.07 Å	0.05
3	C1-C2-C3-N4 123°; C2-C3-N4-C5 -58°; C3-N4-C5-C6 -152°; C5-C6-C7-C8 -68°; C6-C7-C8-O9 89°; hydrogen bond N4-H···O9 2.21 Å	0.50
4	C1-C2-C3-N4 118°; C2-C3-N4-C5 64°; C3-N4-C5-C6 -164°; C5-C6-C7-C8 71°; C6-C7-C8-O9 -83°; hydrogen bond N4-H···O9 2.09 Å	0.52
5	C1-C2-C3-N4 118°; C2-C3-N4-C5 -173°; C3-N4-C5-C6 155°; C5-C6-C7-C8 -180°; C6-C7-C8-O9 2°	2.12

## N#C[C@@H]1C[C@H](C(=O)O)CCC1=O

conformer	shape	relative energy (kcal/mol)
1	C4-C5-C6-O7 -133°; C5-C6-O8-H17 -178°	0.00
2	C4-C5-C6-O7 -12°; C5-C6-O8-H17 179°	0.71
3	C4-C5-C6-O7 -112°; C5-C6-O8-H17 -179°	0.72
4	C4-C5-C6-O7 50°; C5-C6-O8-H17 179°	1.33
5	C4-C5-C6-O7 -113°; C5-C6-O8-H17 -178°	3.49

## CO[C@@]12CCC[C@@H]1C[C@@H]2C(N)=O

conformer	shape	relative energy (kcal/mol)
1	C1-O2-C3-C4 -64°; C8-C9-C10-N11 174°; C9-C10-N11-H26 169°	0.00
2	C1-O2-C3-C4 63°; C8-C9-C10-N11 21°; C9-C10-N11-H26 10°	0.61
3	C1-O2-C3-C4 -160°; C8-C9-C10-N11 -168°; C9-C10-N11-H26 16°	1.45
4	C1-O2-C3-C4 73°; C8-C9-C10-N11 30°; C9-C10-N11-H26 3°	2.16
5	C1-O2-C3-C4 74°; C8-C9-C10-N11 149°; C9-C10-N11-H26 -174°	2.31